## Electron affinities of radicals, calculated (gas phase, 298.15 K, ±3 kJ/mol)

{"radical": "CCc1cccc2ccc(C([NH])=O)cc12", "anion": "CCc1cccc2ccc(C([NH-])=O)cc12", "electron_affinity_kj_per_mol": 302.9}